Calculated forces (±0.009 eV/Å), one bond to hydrogen stretched or pressed. Atoms in the order of the SMILES, hydrogens last

| molecule | bond | relaxed length (Å) | length (Å) | force on H, away from its neighbour (eV/Å) | energy above the relaxed shape (eV) |
| --- | --- | --- | --- | --- | --- |
| C#CC[C@H]1O[C@H]1CC(C)=O | C9–H18 | 1.090 | 1.307 | -3.959 | 0.529 |
| C=C(C)CC(=O)NCF | C4–H15 | 1.090 | 1.003 | 3.689 | 0.147 |
| C=C(N)CO/C=C/Oc1ccccc1 | C4–H20 | 1.092 | 1.419 | -4.364 | 0.976 |